Computed effects of one substituent (gas phase, 298.15 K, machine-learned potential, ±2 kJ/mol)

**Bond dissociation enthalpy**

{"substituent": "4-fluorophenyl", "molecule": "O=C[SiH2]Cc1ccc(F)cc1", "product": "O=C[SiH]Cc1ccc(F)cc1 + [H]", "bond_dissociation_enthalpy_kj_per_mol": 372}
{"substituent": "cyclopropyl", "molecule": "O=C[SiH2]CC1CC1", "product": "O=C[SiH]CC1CC1 + [H]", "bond_dissociation_enthalpy_kj_per_mol": 374}
{"substituent": "H", "molecule": "C[SiH2]C=O", "product": "C[SiH]C=O + [H]", "bond_dissociation_enthalpy_kj_per_mol": 375}
{"substituent": "carboxymethyl", "molecule": "O=C[SiH2]CCC(=O)O", "product": "O=C[SiH]CCC(=O)O + [H]", "bond_dissociation_enthalpy_kj_per_mol": 375}
{"substituent": "methoxymethyl", "molecule": "COCC[SiH2]C=O", "product": "COCC[SiH]C=O + [H]", "bond_dissociation_enthalpy_kj_per_mol": 376}
{"substituent": "nitro", "molecule": "O=C[SiH2]C[N+](=O)[O-]", "product": "O=C[SiH]C[N+](=O)[O-] + [H]", "bond_dissociation_enthalpy_kj_per_mol": 378}

**Loss of hydrogen from the alcohol**

{"substituent": "benzyl", "molecule": "NC(O)CCc1ccccc1", "product": "NC(=O)CCc1ccccc1 + [H][H]", "reaction_enthalpy_kj_per_mol": 4}
{"substituent": "cyclobutyl", "molecule": "NC(O)CC1CCC1", "product": "NC(=O)CC1CCC1 + [H][H]", "reaction_enthalpy_kj_per_mol": 4}
{"substituent": "allyl", "molecule": "C=CCCC(N)O", "product": "C=CCCC(N)=O + [H][H]", "reaction_enthalpy_kj_per_mol": 5}
{"substituent": "4-methylphenyl", "molecule": "Cc1ccc(CC(N)O)cc1", "product": "Cc1ccc(CC(N)=O)cc1 + [H][H]", "reaction_enthalpy_kj_per_mol": 8}
{"substituent": "carbamoyl", "molecule": "NC(=O)CC(N)O", "product": "NC(=O)CC(N)=O + [H][H]", "reaction_enthalpy_kj_per_mol": 10}
{"substituent": "acetamido", "molecule": "CC(=O)NCC(N)O", "product": "CC(=O)NCC(N)=O + [H][H]", "reaction_enthalpy_kj_per_mol": 11}
{"substituent": "formyl", "molecule": "NC(O)CC=O", "product": "NC(=O)CC=O + [H][H]", "reaction_enthalpy_kj_per_mol": 13}
{"substituent": "bromo", "molecule": "NC(O)CBr", "product": "NC(=O)CBr + [H][H]", "reaction_enthalpy_kj_per_mol": 17}

**Proton affinity**

{"substituent": "cyano", "molecule": "N#CCC(=O)NCCc1ccccc1", "product": "N#CCC(=[OH+])NCCc1ccccc1", "proton_affinity_kj_per_mol": 861}
{"substituent": "sulfooxy", "molecule": "O=C(COS(=O)(=O)O)NCCc1ccccc1", "product": "O=S(=O)(O)OCC(=[OH+])NCCc1ccccc1", "proton_affinity_kj_per_mol": 880}
{"substituent": "phosphonooxy", "molecule": "O=C(COP(=O)(O)O)NCCc1ccccc1", "product": "O=P(O)(O)OCC(=[OH+])NCCc1ccccc1", "proton_affinity_kj_per_mol": 919}
{"substituent": "formyl", "molecule": "O=CCC(=O)NCCc1ccccc1", "product": "O=CCC(=[OH+])NCCc1ccccc1", "proton_affinity_kj_per_mol": 923}
{"substituent": "tert-butyl", "molecule": "CC(C)(C)CC(=O)NCCc1ccccc1", "product": "CC(C)(C)CC(=[OH+])NCCc1ccccc1", "proton_affinity_kj_per_mol": 931}
{"substituent": "acetyl", "molecule": "CC(=O)CC(=O)NCCc1ccccc1", "product": "CC(=O)CC(=[OH+])NCCc1ccccc1", "proton_affinity_kj_per_mol": 940}
{"substituent": "dimethylamino", "molecule": "CN(C)CC(=O)NCCc1ccccc1", "product": "CN(C)CC(=[OH+])NCCc1ccccc1", "proton_affinity_kj_per_mol": 945}
{"substituent": "aminomethyl", "molecule": "NCCC(=O)NCCc1ccccc1", "product": "NCCC(=[OH+])NCCc1ccccc1", "proton_affinity_kj_per_mol": 971}